Conformers (calculated, gas phase, atoms numbered as in the SMILES, hydrogens last, from a machine-learned potential, ±0.1 kcal/mol):

C#C[C@H]1[C@H](C#C)C[C@@H]1C(C)C:

conformer,shape,ΔE (kcal/mol)
1,C7-C8-C9-C10 66°,0.00
2,C7-C8-C9-C10 -56°,1.44
3,C7-C8-C9-C10 68°,2.49

C#C[C@H]1[C@@H](C#C)C[C@H]1C(C)C:

conformer,shape,ΔE (kcal/mol)
1,C7-C8-C9-C10 -64°,0.00
2,C7-C8-C9-C10 32°,3.41
3,C7-C8-C9-C10 46°,3.70
4,C7-C8-C9-C10 180°,4.61

C#C[C@@H]1[C@H](C(C)C)C[C@H]1C#C:

conformer,shape,ΔE (kcal/mol)
1,C3-C4-C5-C6 65°,0.00
2,C3-C4-C5-C6 -160°,1.24
3,C3-C4-C5-C6 -50°,2.32
4,C3-C4-C5-C6 -73°,3.37
5,C3-C4-C5-C6 -78°,3.44